**Computed conformers (gas phase, atoms numbered as in the SMILES, hydrogens last, machine-learned potential, ±0.1 kcal/mol)**

CC(=O)[C@@]1(CO)CCc2c(/C=C/[C@@H]3CCNC3)cc(C(N)=O)cc21:

| conformer | shape | relative energy (kcal/mol) |
| --- | --- | --- |
| 1 | C1-C2-C4-C5 -177°; C2-C4-C5-O6 64°; C4-C5-O6-H30 -71°; C9-C10-C11-C12 162°; C11-C12-C13-C14 -123°; hydrogen bond O6-H···O3 2.17 Å | 0.00 |
| 2 | C1-C2-C4-C5 170°; C2-C4-C5-O6 63°; C4-C5-O6-H30 -65°; C9-C10-C11-C12 156°; C11-C12-C13-C14 -14°; hydrogen bond O6-H···O3 2.08 Å | 0.86 |
| 3 | C1-C2-C4-C5 111°; C2-C4-C5-O6 -58°; C4-C5-O6-H30 160°; C9-C10-C11-C12 159°; C11-C12-C13-C14 14° | 2.18 |
| 4 | C1-C2-C4-C5 172°; C2-C4-C5-O6 65°; C4-C5-O6-H30 -68°; C9-C10-C11-C12 155°; C11-C12-C13-C14 6°; hydrogen bond O6-H···O3 2.11 Å | 2.49 |
| 5 | C1-C2-C4-C5 110°; C2-C4-C5-O6 -57°; C4-C5-O6-H30 166°; C9-C10-C11-C12 159°; C11-C12-C13-C14 125° | 3.35 |

CC(=O)[C@@]1(CO)CCc2c(/C=C\[C@@H]3CCNC3)cc(C(N)=O)cc21:

| conformer | shape | relative energy (kcal/mol) |
| --- | --- | --- |
| 1 | C1-C2-C4-C5 178°; C2-C4-C5-O6 65°; C4-C5-O6-H30 -70°; C9-C10-C11-C12 -136°; C11-C12-C13-C14 -113°; hydrogen bond O6-H···O3 2.15 Å | 0.00 |
| 2 | C1-C2-C4-C5 -49°; C2-C4-C5-O6 -58°; C4-C5-O6-H30 -67°; C9-C10-C11-C12 -140°; C11-C12-C13-C14 -108° | 1.39 |
| 3 | C1-C2-C4-C5 88°; C2-C4-C5-O6 -178°; C4-C5-O6-H30 62°; C9-C10-C11-C12 136°; C11-C12-C13-C14 -133° | 2.17 |
| 4 | C1-C2-C4-C5 66°; C2-C4-C5-O6 -179°; C4-C5-O6-H30 61°; C9-C10-C11-C12 -141°; C11-C12-C13-C14 -109° | 2.52 |
| 5 | C1-C2-C4-C5 103°; C2-C4-C5-O6 -55°; C4-C5-O6-H30 178°; C9-C10-C11-C12 60°; C11-C12-C13-C14 -125° | 2.82 |

CC(=O)[C@@]1(CO)CCc2c(/C=C\[C@H]3CCNC3)cc(C(N)=O)cc21:

| conformer | shape | relative energy (kcal/mol) |
| --- | --- | --- |
| 1 | C1-C2-C4-C5 179°; C2-C4-C5-O6 -58°; C4-C5-O6-H30 69°; C9-C10-C11-C12 -140°; C11-C12-C13-C14 135°; hydrogen bond O6-H···O3 2.06 Å | 0.00 |
| 2 | C1-C2-C4-C5 -175°; C2-C4-C5-O6 -62°; C4-C5-O6-H30 68°; C9-C10-C11-C12 141°; C11-C12-C13-C14 106°; hydrogen bond O6-H···O3 2.09 Å | 0.52 |
| 3 | C1-C2-C4-C5 180°; C2-C4-C5-O6 65°; C4-C5-O6-H30 -69°; C9-C10-C11-C12 -66°; C11-C12-C13-C14 124°; hydrogen bond O6-H···O3 2.15 Å | 2.01 |
| 4 | C1-C2-C4-C5 -49°; C2-C4-C5-O6 -58°; C4-C5-O6-H30 -65°; C9-C10-C11-C12 -140°; C11-C12-C13-C14 138° | 2.65 |
| 5 | C1-C2-C4-C5 89°; C2-C4-C5-O6 -171°; C4-C5-O6-H30 -64°; C9-C10-C11-C12 140°; C11-C12-C13-C14 111° | 4.20 |

C=C[C@@H](C#CC)C[C@@H](C=C)c1ccc(F)cc1:

| conformer | shape | relative energy (kcal/mol) |
| --- | --- | --- |
| 1 | C1-C2-C3-C4 125°; C2-C3-C7-C8 179°; C3-C7-C8-C9 177°; C7-C8-C9-C10 3°; C7-C8-C11-C12 103° | 0.00 |
| 2 | C1-C2-C3-C4 -2°; C2-C3-C7-C8 -57°; C3-C7-C8-C9 166°; C7-C8-C9-C10 132°; C7-C8-C11-C12 -59° | 1.08 |
| 3 | C1-C2-C3-C4 -126°; C2-C3-C7-C8 179°; C3-C7-C8-C9 179°; C7-C8-C9-C10 -113°; C7-C8-C11-C12 116° | 1.17 |
| 4 | C1-C2-C3-C4 121°; C2-C3-C7-C8 65°; C3-C7-C8-C9 65°; C7-C8-C9-C10 -117°; C7-C8-C11-C12 125° | 1.18 |
| 5 | C1-C2-C3-C4 132°; C2-C3-C7-C8 -51°; C3-C7-C8-C9 169°; C7-C8-C9-C10 132°; C7-C8-C11-C12 -57° | 2.45 |

COC/C=C\[C@@H]1C[C@@H]1C(C)=O:

| conformer | shape | relative energy (kcal/mol) |
| --- | --- | --- |
| 1 | C1-O2-C3-C4 -70°; O2-C3-C4-C5 120°; C4-C5-C6-C7 -150°; C7-C8-C9-C10 168° | 0.00 |
| 2 | C1-O2-C3-C4 -63°; O2-C3-C4-C5 -75°; C4-C5-C6-C7 158°; C7-C8-C9-C10 155° | 0.64 |
| 3 | C1-O2-C3-C4 -179°; O2-C3-C4-C5 -69°; C4-C5-C6-C7 -178°; C7-C8-C9-C10 -178° | 0.68 |
| 4 | C1-O2-C3-C4 -72°; O2-C3-C4-C5 128°; C4-C5-C6-C7 -54°; C7-C8-C9-C10 163° | 1.77 |
| 5 | C1-O2-C3-C4 72°; O2-C3-C4-C5 28°; C4-C5-C6-C7 134°; C7-C8-C9-C10 162° | 2.20 |

COC/C=C\[C@@H]1C[C@H]1C(C)=O:

| conformer | shape | relative energy (kcal/mol) |
| --- | --- | --- |
| 1 | C1-O2-C3-C4 73°; O2-C3-C4-C5 -108°; C4-C5-C6-C7 -157°; C7-C8-C9-C10 -154° | 0.00 |
| 2 | C1-O2-C3-C4 177°; O2-C3-C4-C5 142°; C4-C5-C6-C7 -152°; C7-C8-C9-C10 -149° | 0.49 |
| 3 | C1-O2-C3-C4 177°; O2-C3-C4-C5 103°; C4-C5-C6-C7 -43°; C7-C8-C9-C10 -147° | 1.49 |
| 4 | C1-O2-C3-C4 -176°; O2-C3-C4-C5 -113°; C4-C5-C6-C7 139°; C7-C8-C9-C10 -150° | 1.53 |
| 5 | C1-O2-C3-C4 71°; O2-C3-C4-C5 -119°; C4-C5-C6-C7 -63°; C7-C8-C9-C10 -149° | 2.34 |